Conformers (computed, isolated molecules, atoms numbered as in the SMILES, hydrogens last, from a machine-learned potential, ±0.4 kJ/mol):

CC(=O)Oc1cc(C(=O)O)no1

conformer: shape | ΔE (kJ/mol)
- 1: C1-C2-O4-C5 180°; C2-O4-C5-C6 0°; C6-C7-C8-O9 0°; C7-C8-O10-H17 0°; hydrogen bond O10-H···N11 2.12 Å | 0.00
- 2: C1-C2-O4-C5 -180°; C2-O4-C5-C6 -1°; C6-C7-C8-O9 0°; C7-C8-O10-H17 180° | 1.68
- 3: C1-C2-O4-C5 177°; C2-O4-C5-C6 104°; C6-C7-C8-O9 1°; C7-C8-O10-H17 0°; hydrogen bond O10-H···N11 2.12 Å | 4.66
- 4: C1-C2-O4-C5 -180°; C2-O4-C5-C6 0°; C6-C7-C8-O9 180°; C7-C8-O10-H17 -180° | 6.09
- 5: C1-C2-O4-C5 178°; C2-O4-C5-C6 101°; C6-C7-C8-O9 0°; C7-C8-O10-H17 180° | 6.51

CN(C)c1cccc(CCC(F)(F)F)c1

- 1: C1-N2-C4-C5 -164°; C7-C8-C9-C10 87°; C8-C9-C10-C11 179°; C9-C10-C11-F12 180° | 0.00
- 2: C1-N2-C4-C5 163°; C7-C8-C9-C10 83°; C8-C9-C10-C11 179°; C9-C10-C11-F12 180° | 0.03

CS[C@@H]1CO[C@@H](C(C)C)C1

- 1: C1-S2-C3-C4 -172°; O5-C6-C7-C8 177° | 0.00
- 2: C1-S2-C3-C4 -70°; O5-C6-C7-C8 -62° | 2.67
- 3: C1-S2-C3-C4 -72°; O5-C6-C7-C8 179° | 3.77
- 4: C1-S2-C3-C4 -178°; O5-C6-C7-C8 62° | 4.74
- 5: C1-S2-C3-C4 -175°; O5-C6-C7-C8 59° | 6.00

C=C/C=C(/C(=O)O)C(=O)COC

- 1: C1-C2-C3-C4 180°; C3-C4-C5-O6 -162°; C4-C5-O7-H17 -176°; C3-C4-C8-O9 39°; C4-C8-C10-O11 32° | 0.00
- 2: C1-C2-C3-C4 178°; C3-C4-C5-O6 -163°; C4-C5-O7-H17 -177°; C3-C4-C8-O9 42°; C4-C8-C10-O11 32° | 1.50
- 3: C1-C2-C3-C4 178°; C3-C4-C5-O6 17°; C4-C5-O7-H17 -179°; C3-C4-C8-O9 43°; C4-C8-C10-O11 24° | 1.88
- 4: C1-C2-C3-C4 -179°; C3-C4-C5-O6 -16°; C4-C5-O7-H17 -178°; C3-C4-C8-O9 -42°; C4-C8-C10-O11 -26° | 3.17
- 5: C1-C2-C3-C4 179°; C3-C4-C5-O6 -177°; C4-C5-O7-H17 -178°; C3-C4-C8-O9 34°; C4-C8-C10-O11 166° | 7.29